**Enthalpies of isomers, computed (gas phase, 298.15 K, ±1.1 kJ/mol)**

C7H9Cl

| isomer | ΔH relative to the lowest isomer listed (kJ/mol) |
| --- | --- |
| C#CC/C(C)=C/CCl | 0.0 |
| C#CC/C(C)=C\CCl | 1.2 |

C17H23NO3S2Si

| isomer | ΔH relative to the lowest isomer listed (kJ/mol) |
| --- | --- |
| C[C@@H](O)c1cc([Si](C)(C)C)cc(S)c1[C@](C)(c1ccsc1)[N+](=O)[O-] | 0.0 |
| C[C@@H](O)c1cc([Si](C)(C)C)cc(S)c1[C@@](C)(c1ccsc1)[N+](=O)[O-] | 9.0 |